Isomers, calculated (isolated molecules, 298.15 K)

C5H12O4S (±1.9 kJ/mol):

isomer: relative enthalpy (kJ/mol)
COC(CO)(OC)[S@](C)=O: 154
C[C@H](O)[C@H](O)CS(C)(=O)=O: 0

C9H18Si (±0.8 kJ/mol):

C=C(C)[C@@H]1CC[C@H]([SiH3])CC1: 6
C=C(C)[C@@H]1CC[C@@H]([SiH3])CC1: 0

C8H13NO3 (±2 kJ/mol):

C=CC[C@H](NC(C)=O)OC(C)=O: 15
C=C(C)C[C@H](OC(C)=O)C(N)=O: 0
CC(=O)O[C@H](CC#N)CCCO: 44